Deprotonation enthalpy by substituent (computed, isolated molecules, 298.15 K, from a machine-learned potential, ±2 kJ/mol)

substituent: molecule; product; deprotonation enthalpy (kJ/mol)
4-chlorophenyl: CP(C)CC(=O)Cc1ccc(Cl)cc1; CP(C)CC(=O)[CH-]c1ccc(Cl)cc1; 1427
2-furyl: CP(C)CC(=O)Cc1ccco1; CP(C)CC(=O)[CH-]c1ccco1; 1453
vinyl: C=CCC(=O)CP(C)C; C=C[CH-]C(=O)CP(C)C; 1456
cyanomethyl: CP(C)CC(=O)CCC#N; CP(C)CC(=O)[CH-]CC#N; 1459
hydroxy: CP(C)CC(=O)CO; CP(C)CC(=O)[CH-]O; 1492
H: CC(=O)CP(C)C; [CH2-]C(=O)CP(C)C; 1518